Conformers (computed, isolated molecules, atoms numbered as in the SMILES, hydrogens last, machine-learned potential, ±0.4 kJ/mol)

CC(=O)c1c(C)nc(/N=C(\S)[C@H]2N[C@H]3CCOC[C@@H]3N2)nc1Cl:

{"conformer": "1", "shape": "C1-C2-C4-C5 131°; N7-C8-N9-C10 125°; N9-C10-S11-H30 -162°; N9-C10-C12-N13 151°; N13 on C14 equatorial; N20 on C19 equatorial", "energy_above_the_lowest_kj_per_mol": 0.00}
{"conformer": "2", "shape": "C1-C2-C4-C5 -129°; N7-C8-N9-C10 -136°; N9-C10-S11-H30 162°; N9-C10-C12-N13 -119°; N13 on C14 equatorial; N20 on C19 equatorial; hydrogen bond N20-H···N9 2.17 Å", "energy_above_the_lowest_kj_per_mol": 1.36}
{"conformer": "3", "shape": "C1-C2-C4-C5 -131°; N7-C8-N9-C10 64°; N9-C10-S11-H30 -24°; N9-C10-C12-N13 -144°; N13 on C14 equatorial; N20 on C19 equatorial", "energy_above_the_lowest_kj_per_mol": 2.31}
{"conformer": "4", "shape": "C1-C2-C4-C5 -130°; N7-C8-N9-C10 -69°; N9-C10-S11-H30 -178°; N9-C10-C12-N13 -124°; N13 on C14 equatorial; N20 on C19 equatorial; hydrogen bond N20-H···N9 2.19 Å", "energy_above_the_lowest_kj_per_mol": 4.61}
{"conformer": "5", "shape": "C1-C2-C4-C5 129°; N7-C8-N9-C10 -50°; N9-C10-S11-H30 -156°; N9-C10-C12-N13 139°; N13 on C14 equatorial; N20 on C19 equatorial", "energy_above_the_lowest_kj_per_mol": 8.82}

c1csc(N[C@H]2CNC[C@@H]3CCCC[C@@H]32)c1:

{"conformer": "1", "shape": "S3-C4-N5-C6 -164°; C4-N5-C6-C7 70°; N5 on C6 equatorial; C11 on C10 axial; C14 on C15 equatorial; C9 on C10 equatorial; C6 on C15 axial", "energy_above_the_lowest_kj_per_mol": 0.00}
{"conformer": "2", "shape": "S3-C4-N5-C6 65°; C4-N5-C6-C7 -82°; N5 on C6 equatorial; C11 on C10 axial; C14 on C15 equatorial; C9 on C10 equatorial; C6 on C15 axial", "energy_above_the_lowest_kj_per_mol": 7.67}
{"conformer": "3", "shape": "S3-C4-N5-C6 -140°; C4-N5-C6-C7 -85°; N5 on C6 equatorial; C11 on C10 axial; C14 on C15 equatorial; C9 on C10 equatorial; C6 on C15 axial", "energy_above_the_lowest_kj_per_mol": 9.75}
{"conformer": "4", "shape": "S3-C4-N5-C6 -162°; C4-N5-C6-C7 67°", "energy_above_the_lowest_kj_per_mol": 19.50}
{"conformer": "5", "shape": "S3-C4-N5-C6 40°; C4-N5-C6-C7 65°", "energy_above_the_lowest_kj_per_mol": 19.62}

C[Si](C)(C)[C@H]1CC[C@@H]1N:

{"conformer": "1", "shape": "C1-Si2-C5-C6 -174°; C7-C8-N9-H25 73°", "energy_above_the_lowest_kj_per_mol": 0.00}
{"conformer": "2", "shape": "C1-Si2-C5-C6 -170°; C7-C8-N9-H25 -171°", "energy_above_the_lowest_kj_per_mol": 4.96}
{"conformer": "3", "shape": "C1-Si2-C5-C6 -50°; C7-C8-N9-H25 -53°", "energy_above_the_lowest_kj_per_mol": 7.69}

O=C(/C=C/CCl)OCc1ccc(Cl)cc1:

{"conformer": "1", "shape": "O1-C2-C3-C4 0°; C3-C4-C5-Cl6 -1°; O1-C2-O7-C8 -2°; C2-O7-C8-C9 -85°; O7-C8-C9-C10 -84°", "energy_above_the_lowest_kj_per_mol": 0.00}
{"conformer": "2", "shape": "O1-C2-C3-C4 -2°; C3-C4-C5-Cl6 119°; O1-C2-O7-C8 -1°; C2-O7-C8-C9 -86°; O7-C8-C9-C10 -86°", "energy_above_the_lowest_kj_per_mol": 0.84}
{"conformer": "3", "shape": "O1-C2-C3-C4 -1°; C3-C4-C5-Cl6 -121°; O1-C2-O7-C8 3°; C2-O7-C8-C9 83°; O7-C8-C9-C10 80°", "energy_above_the_lowest_kj_per_mol": 0.85}
{"conformer": "4", "shape": "O1-C2-C3-C4 171°; C3-C4-C5-Cl6 -121°; O1-C2-O7-C8 -3°; C2-O7-C8-C9 -86°; O7-C8-C9-C10 96°", "energy_above_the_lowest_kj_per_mol": 2.74}
{"conformer": "5", "shape": "O1-C2-C3-C4 1°; C3-C4-C5-Cl6 1°; O1-C2-O7-C8 1°; C2-O7-C8-C9 180°; O7-C8-C9-C10 -65°", "energy_above_the_lowest_kj_per_mol": 3.48}

O=[N+]([O-])c1ccc(COC(=S)CCl)cc1:

{"conformer": "1", "shape": "O1-N2-C4-C5 -1°; C6-C7-C8-O9 -40°; C7-C8-O9-C10 -76°; C8-O9-C10-S11 -6°; O9-C10-C12-Cl13 -69°", "energy_above_the_lowest_kj_per_mol": 0.00}
{"conformer": "2", "shape": "O1-N2-C4-C5 0°; C6-C7-C8-O9 140°; C7-C8-O9-C10 172°; C8-O9-C10-S11 4°; O9-C10-C12-Cl13 58°", "energy_above_the_lowest_kj_per_mol": 1.69}
{"conformer": "3", "shape": "O1-N2-C4-C5 -1°; C6-C7-C8-O9 -125°; C7-C8-O9-C10 82°; C8-O9-C10-S11 0°; O9-C10-C12-Cl13 -65°", "energy_above_the_lowest_kj_per_mol": 3.00}
{"conformer": "4", "shape": "O1-N2-C4-C5 178°; C6-C7-C8-O9 150°; C7-C8-O9-C10 -71°; C8-O9-C10-S11 164°; O9-C10-C12-Cl13 -68°", "energy_above_the_lowest_kj_per_mol": 29.52}

NCOC[C@]12C[C@H](/N=N/c3cnccn3)CC[C@@H]1COS2:

{"conformer": "1", "shape": "H22-N1-C2-O3 66°; N1-C2-O3-C4 -176°; C2-O3-C4-C5 -150°; O3-C4-C5-C6 -49°; C6-C7-N8-N9 110°; C4 on C5 axial; S21 on C5 equatorial; N8 on C7 axial; C19 on C18 equatorial", "energy_above_the_lowest_kj_per_mol": 0.00}
{"conformer": "2", "shape": "H22-N1-C2-O3 57°; N1-C2-O3-C4 -162°; C2-O3-C4-C5 -80°; O3-C4-C5-C6 -41°; C6-C7-N8-N9 -127°; C4 on C5 axial; S21 on C5 equatorial; N8 on C7 axial; C19 on C18 equatorial", "energy_above_the_lowest_kj_per_mol": 8.31}
{"conformer": "3", "shape": "H22-N1-C2-O3 -51°; N1-C2-O3-C4 -74°; C2-O3-C4-C5 125°; O3-C4-C5-C6 165°; C6-C7-N8-N9 120°", "energy_above_the_lowest_kj_per_mol": 24.57}
{"conformer": "4", "shape": "H22-N1-C2-O3 60°; N1-C2-O3-C4 176°; C2-O3-C4-C5 -175°; O3-C4-C5-C6 59°; C6-C7-N8-N9 118°", "energy_above_the_lowest_kj_per_mol": 25.84}
{"conformer": "5", "shape": "H22-N1-C2-O3 62°; N1-C2-O3-C4 -163°; C2-O3-C4-C5 163°; O3-C4-C5-C6 -45°; C6-C7-N8-N9 -55°", "energy_above_the_lowest_kj_per_mol": 28.96}